Geometry and vibrations, calculated (gas phase, Å, at the energy minimum)

CN(C)C/C(O)=C\C#N, C6H10N2O:

19
C6H10N2O
C 1.6083 1.1081 1.2670
H -3.0197 -0.7188 -1.6945
N 0.8265 0.6878 0.1138
H 1.0205 1.7867 1.8814
H 1.9226 0.2567 1.8843
C -2.3297 -0.8426 -0.8748
C 1.6129 -0.1901 -0.7464
C -2.4549 -1.9896 -0.0456
N -2.5530 -2.9272 0.6305
H -0.8386 0.5914 1.3502
O -1.2633 1.1641 -1.4033
H 2.4987 1.6319 0.9254
C -1.3820 0.0771 -0.6291
H 1.0183 -0.4943 -1.6064
C -0.4079 0.0287 0.5193
H -0.2583 -1.0033 0.8549
H 2.4910 0.3437 -1.1033
H 1.9392 -1.0922 -0.2131
H -0.4305 1.5821 -1.1105

Harmonic vibrations (cm^-1): 63, 89, 123, 173, 198, 252, 271, 341, 396, 403, 431, 487, 516, 546, 632, 758, 806, 871, 886, 1010, 1044, 1067, 1072, 1126, 1182, 1212, 1251, 1296, 1317, 1319, 1382, 1449, 1452, 1474, 1492, 1494, 1510, 1511, 1522, 1728, 2268, 2980, 2983, 3012, 3073, 3089, 3090, 3133, 3136, 3221, 3541
Zero-point energy: 99.6 kcal/mol
Entropy at 298.15 K (vibrations below 60 cm^-1 counted as 60): 403.6 J/(mol K)
Rotational constants (GHz): 2.639, 0.983, 0.836

CC(=O)C[C@@H]1C=CCCC1, C9H14O:

24
C9H14O
H 1.1357 -0.4368 -1.0488
C -1.0092 -2.1564 -0.3271
C 0.7467 1.2418 0.1861
H -3.0374 -1.4151 -0.3713
H 2.2241 3.0912 1.5773
O 2.6783 0.0445 0.9279
H 1.0125 2.0275 -0.5302
H 1.5392 2.0821 2.8392
H -2.5852 0.0196 -2.5436
C 2.2859 2.1084 2.0442
C 0.2651 -0.0045 -0.5451
H -0.3156 -2.6029 -1.0439
H 3.2726 1.9528 2.4690
C -0.2921 -1.0435 0.4255
H -2.5968 -2.3387 -1.7856
C -2.2184 -1.6037 -1.0725
H -1.3160 -2.9477 0.3572
H 0.5155 -1.4434 1.0373
H -0.5762 1.2574 -2.1645
H -1.0044 -0.5511 1.0969
C -0.7654 0.3643 -1.5778
H -0.0521 1.6631 0.8034
C -1.8823 -0.3330 -1.7983
C 1.9754 1.0241 1.0447

Harmonic vibrations (cm^-1): 46, 68, 98, 122, 160, 269, 282, 312, 340, 452, 468, 489, 537, 604, 684, 732, 798, 831, 849, 883, 919, 948, 974, 991, 995, 1018, 1073, 1086, 1117, 1128, 1160, 1188, 1198, 1252, 1261, 1286, 1305, 1348, 1376, 1382, 1386, 1392, 1405, 1433, 1456, 1474, 1482, 1486, 1496, 1503, 1700, 1774, 3006, 3013, 3015, 3024, 3034, 3042, 3059, 3063, 3087, 3098, 3112, 3136, 3162, 3166
Zero-point energy: 133.0 kcal/mol
Entropy at 298.15 K (vibrations below 60 cm^-1 counted as 60): 418.0 J/(mol K)
Rotational constants (GHz): 3.128, 0.707, 0.634